Bond lengths and angles (computed, isolated molecules, atoms numbered as in the SMILES, hydrogens last)

CS(=O)(=O)CCc1ccn[nH]1

bond: length (Å)
C1-S2: 1.766
S2=O3: 1.433
S2=O4: 1.440
S2-C5: 1.787
C5-C6: 1.528
C6-C7: 1.492
C7:C8: 1.380
C8:C9: 1.409
C9:N10: 1.330
N10:N11: 1.344
N11:C7: 1.353

angle: value (degrees)
C1-S2-O3: 107.7
C1-S2-O4: 108.3
C1-S2-C5: 105.1
O3-S2-O4: 119.7
O3-S2-C5: 107.4
O4-S2-C5: 107.7
S2-C5-C6: 114.1
C5-C6-C7: 114.0
C6-C7-C8: 132.0
C6-C7-N11: 122.1
C8-C7-N11: 105.8
C7-C8-C9: 104.8
C8-C9-N10: 111.7
C9-N10-N11: 104.2

CS(=O)(=O)CCc1ccnc2nnncc12

bond: length (Å)
C1-S2: 1.766
S2=O3: 1.436
S2=O4: 1.432
S2-C5: 1.790
C5-C6: 1.529
C6-C7: 1.502
C7:C8: 1.372
C8:C9: 1.416
C9:N10: 1.315
N10:C11: 1.353
C11:N12: 1.371
N12:N13: 1.284
N13:N14: 1.372
N14:C15: 1.307
C15:C16: 1.412
C16:C7: 1.420
C16:C11: 1.398

angle: value (degrees)
C1-S2-O3: 108.3
C1-S2-O4: 107.4
C1-S2-C5: 105.3
O3-S2-O4: 120.4
O3-S2-C5: 107.7
O4-S2-C5: 106.8
S2-C5-C6: 114.2
C5-C6-C7: 114.0
C6-C7-C8: 122.0
C6-C7-C16: 121.8
C8-C7-C16: 116.2
C7-C8-C9: 119.9
C8-C9-N10: 124.9
C9-N10-C11: 115.8